**Computed proton affinities of OCCSc1nnsn1 (isolated molecules, 298.15 K, from a machine-learned potential, ±0.5 kcal/mol)**

| ion formed | atom | proton affinity (kcal/mol) |
| --- | --- | --- |
| OCCSc1nsn[nH+]1 | N | 211.5 |
| OCCSc1nns[nH+]1 | N | 203.7 |
| OCCSc1n[nH+]sn1 | N | 195.1 |
| OCC[SH+]c1nnsn1 | S | 188.3 |